**Computed geometry (gas phase, Å, at the energy minimum)**

31
C11H17ClOSi
C -2.02 1.70 1.10
H -3.23 -0.36 3.32
C 2.48 0.80 -3.42
C 0.36 0.29 -2.42
H -2.55 1.29 0.24
H -2.74 2.24 1.71
C 1.16 1.14 -3.17
H 0.61 -2.58 -0.61
H 0.73 0.10 0.52
C 0.88 -0.90 -1.91
Si -1.20 0.33 2.06
H -2.03 -1.66 3.29
O -0.80 -1.14 -0.16
C -0.19 1.02 3.47
H -0.71 -2.33 -1.77
H -3.01 -1.33 1.86
H -1.29 2.42 0.73
C -2.49 -0.87 2.70
C 3.02 -0.38 -2.92
H -0.66 0.55 -2.21
C -0.03 -0.59 0.91
H 4.05 -0.63 -3.11
H 0.29 0.23 4.04
Cl 3.48 1.86 -4.35
H 0.59 1.69 3.10
C -0.01 -1.82 -1.11
C 2.21 -1.22 -2.16
H 2.63 -2.13 -1.75
H 0.77 2.07 -3.57
H 0.50 -1.39 1.44
H -0.81 1.59 4.16
SMILES: C[Si](C)(C)COCc1ccc(Cl)cc1

28
C9H16OSSi
H 0.25 0.87 0.22
H 3.67 0.45 -0.70
H -1.63 1.34 -1.92
H 4.09 -0.92 0.32
S -2.64 0.09 1.42
C 0.42 0.28 -0.69
C -2.95 2.61 1.73
H 0.74 0.99 -1.47
H 3.17 0.43 0.99
C 1.95 -2.05 -1.93
H 1.80 -2.94 1.23
C -1.88 0.52 -1.24
O -0.78 -0.37 -1.10
H -3.16 3.57 2.17
H 2.30 -1.43 -2.75
H -2.35 3.22 -0.32
C 3.31 -0.19 0.10
H -2.68 -0.07 -1.68
H 2.68 -2.85 -1.78
H 0.14 -2.56 0.76
C -2.51 2.42 0.39
H 0.98 -1.55 1.94
C 1.10 -2.13 1.02
H 1.00 -2.51 -2.23
C -3.06 1.43 2.40
H -3.35 1.28 3.43
Si 1.72 -1.05 -0.37
C -2.32 1.10 0.07
SMILES: C[Si](C)(C)COCc1cccs1

24
C9H13NO
C 1.29 -0.23 2.05
H -0.16 0.92 3.13
H -1.95 1.55 -2.22
C -1.06 0.96 -2.48
H -2.14 -1.71 -0.96
C 2.37 -0.07 3.08
O -1.35 -0.42 -2.27
C 1.52 -0.95 0.88
H 1.95 0.09 4.07
H 0.73 -1.65 -0.99
H -1.92 0.69 1.41
H -0.24 1.27 -1.84
H 0.13 0.71 -4.08
C -1.79 -0.67 -0.95
H 2.49 -1.41 0.72
C -0.72 -0.50 0.09
C 0.04 0.36 2.23
C 0.54 -1.08 -0.09
C -0.95 0.23 1.26
H 3.01 0.79 2.85
N -0.71 1.21 -3.84
H -2.65 -0.03 -0.70
H -1.45 0.89 -4.46
H 3.01 -0.95 3.12
SMILES: Cc1ccc(COCN)cc1

30
C11H17OP
C 1.31 -0.63 0.51
H 3.25 0.27 0.63
H 3.70 2.12 2.33
C 0.86 0.50 3.00
O -1.26 -1.16 -0.87
C -0.14 -0.25 2.38
C 3.18 1.49 3.05
P -2.02 0.83 -2.56
H -1.31 0.83 -0.26
H -2.19 -1.52 -3.24
H -2.74 -0.41 -4.51
H -3.78 -0.74 -3.13
C 2.09 0.69 2.38
H -0.67 -2.66 0.30
H -0.19 0.96 -4.13
C -1.88 0.12 -0.87
C -0.99 -1.63 0.44
H 2.77 2.12 3.84
H -1.09 -0.38 2.86
C 2.30 0.12 1.12
C -2.75 -0.61 -3.44
H -2.89 0.05 -0.43
H 0.35 1.34 -2.50
H 3.92 0.83 3.51
H -1.90 -1.63 1.04
C -0.27 0.67 -3.09
H 0.67 0.94 3.96
H 0.09 -0.35 -2.96
H 1.49 -1.06 -0.47
C 0.08 -0.83 1.13
SMILES: Cc1ccc(COCP(C)C)cc1